**Conformers of Cc1ncc(CS(=O)(=O)[C@@H]2CCSC2)cc1CO (computed, gas phase, atoms numbered as in the SMILES, hydrogens last, machine-learned potential, ±0.4 kJ/mol)**

conformer  shape                                                                                                 energy above the lowest (kJ/mol)
1          C4-C5-C6-S7 110°; C5-C6-S7-O8 -172°; C6-S7-C10-C11 -66°; C15-C16-C17-O18 107°; C16-C17-O18-H35 -62°   0.00
2          C4-C5-C6-S7 73°; C5-C6-S7-O8 168°; C6-S7-C10-C11 -177°; C15-C16-C17-O18 13°; C16-C17-O18-H35 75°      2.85
3          C4-C5-C6-S7 -73°; C5-C6-S7-O8 59°; C6-S7-C10-C11 -66°; C15-C16-C17-O18 -4°; C16-C17-O18-H35 177°      3.05
4          C4-C5-C6-S7 -71°; C5-C6-S7-O8 64°; C6-S7-C10-C11 -159°; C15-C16-C17-O18 -1°; C16-C17-O18-H35 -178°    4.70
5          C4-C5-C6-S7 70°; C5-C6-S7-O8 -59°; C6-S7-C10-C11 -179°; C15-C16-C17-O18 -105°; C16-C17-O18-H35 -175°  7.82